Electron affinities of radicals (calculated, isolated molecules, 298.15 K, ±0.6 kcal/mol):

| radical | anion | electron affinity (kcal/mol) |
| --- | --- | --- |
| CC(=O)NCOC(=O)c1cccc(C[NH])c1 | CC(=O)NCOC(=O)c1cccc(C[NH-])c1 | 28.6 |
| [CH2]C(=O)NCOC(=O)c1cccc(CN)c1 | [CH2-]C(=O)NCOC(=O)c1cccc(CN)c1 | 45.8 |
| CC(=O)[N]COC(=O)c1cccc(CN)c1 | CC(=O)[N-]COC(=O)c1cccc(CN)c1 | 72.8 |
| Cc1ccc(-c2cccnc2C([O])=O)cc1 | Cc1ccc(-c2cccnc2C(=O)[O-])cc1 | 84.7 |